Calculated conformers (isolated molecules, atoms numbered as in the SMILES, hydrogens last, ±0.4 kJ/mol)

OCC[C@@]1(S)CCC[C@@H](SC/C=C\c2cccc3ccccc23)C1:

| conformer | shape | relative energy (kJ/mol) |
| --- | --- | --- |
| 1 | H25-O1-C2-C3 -63°; O1-C2-C3-C4 -178°; C2-C3-C4-S5 -72°; C3-C4-S5-H30 76°; C8-C9-S10-C11 46°; C3 on C4 equatorial; S5 on C4 axial; S10 on C9 equatorial | 0.0 |
| 2 | H25-O1-C2-C3 180°; O1-C2-C3-C4 -63°; C2-C3-C4-S5 83°; C3-C4-S5-H30 -49°; C8-C9-S10-C11 -84°; C3 on C4 equatorial; S5 on C4 axial; S10 on C9 equatorial | 14.3 |
| 3 | H25-O1-C2-C3 68°; O1-C2-C3-C4 -177°; C2-C3-C4-S5 65°; C3-C4-S5-H30 58°; C8-C9-S10-C11 -175°; C3 on C4 equatorial; S5 on C4 axial; S10 on C9 equatorial | 14.9 |
| 4 | H25-O1-C2-C3 176°; O1-C2-C3-C4 -84°; C2-C3-C4-S5 -69°; C3-C4-S5-H30 174°; C8-C9-S10-C11 56°; C3 on C4 equatorial; S5 on C4 axial; S10 on C9 equatorial | 18.0 |
| 5 | H25-O1-C2-C3 -60°; O1-C2-C3-C4 80°; C2-C3-C4-S5 -59°; C3-C4-S5-H30 -57°; C8-C9-S10-C11 -101°; C3 on C4 equatorial; S5 on C4 axial; S10 on C9 equatorial | 19.0 |

OCC[C@@]1(S)CCC[C@H](SC/C=C\c2cccc3ccccc23)C1:

| conformer | shape | relative energy (kJ/mol) |
| --- | --- | --- |
| 1 | H25-O1-C2-C3 94°; O1-C2-C3-C4 75°; C2-C3-C4-S5 63°; C3-C4-S5-H30 64°; C8-C9-S10-C11 121°; C3 on C4 axial; S5 on C4 equatorial; S10 on C9 equatorial | 0.0 |
| 2 | H25-O1-C2-C3 65°; O1-C2-C3-C4 -177°; C2-C3-C4-S5 -62°; C3-C4-S5-H30 74°; C8-C9-S10-C11 178°; C3 on C4 axial; S5 on C4 equatorial; S10 on C9 equatorial | 18.4 |
| 3 | H25-O1-C2-C3 178°; O1-C2-C3-C4 -83°; C2-C3-C4-S5 -65°; C3-C4-S5-H30 -61°; C8-C9-S10-C11 172°; C3 on C4 axial; S5 on C4 equatorial; S10 on C9 equatorial | 33.0 |
| 4 | H25-O1-C2-C3 62°; O1-C2-C3-C4 178°; C2-C3-C4-S5 -65°; C3-C4-S5-H30 73°; C8-C9-S10-C11 65°; C3 on C4 axial; S5 on C4 equatorial; S10 on C9 equatorial | 37.3 |
| 5 | H25-O1-C2-C3 -179°; O1-C2-C3-C4 179°; C2-C3-C4-S5 -65°; C3-C4-S5-H30 -66°; C8-C9-S10-C11 -50° | 38.4 |

OCC[C@]1(Sc2ccnnn2)CC[C@@H](/C=N\OB(O)O)CC1:

| conformer | shape | relative energy (kJ/mol) |
| --- | --- | --- |
| 1 | H23-O1-C2-C3 63°; O1-C2-C3-C4 171°; C2-C3-C4-S5 45°; C3-C4-S5-C6 57°; C4-S5-C6-C7 -178°; C3 on C4 equatorial; S5 on C4 axial; C15 on C14 equatorial; hydrogen bond O19-H···N16 2.14 Å | 0.0 |
| 2 | H23-O1-C2-C3 -171°; O1-C2-C3-C4 -167°; C2-C3-C4-S5 -173°; C3-C4-S5-C6 64°; C4-S5-C6-C7 -174°; C3 on C4 equatorial; S5 on C4 axial; C15 on C14 equatorial; hydrogen bond O19-H···N16 2.14 Å | 10.8 |
| 3 | H23-O1-C2-C3 174°; O1-C2-C3-C4 -107°; C2-C3-C4-S5 50°; C3-C4-S5-C6 74°; C4-S5-C6-C7 -82°; C3 on C4 equatorial; S5 on C4 axial; C15 on C14 equatorial; hydrogen bond O19-H···N16 2.14 Å | 18.9 |
| 4 | H23-O1-C2-C3 66°; O1-C2-C3-C4 176°; C2-C3-C4-S5 -58°; C3-C4-S5-C6 -144°; C4-S5-C6-C7 95°; C3 on C4 equatorial; S5 on C4 axial; C15 on C14 equatorial; hydrogen bond O19-H···N16 2.15 Å | 36.9 |
| 5 | H23-O1-C2-C3 175°; O1-C2-C3-C4 173°; C2-C3-C4-S5 53°; C3-C4-S5-C6 167°; C4-S5-C6-C7 91° | 68.9 |

OCC[C@]1(Sc2ccnnn2)CC[C@H](/C=N\OB(O)O)CC1:

| conformer | shape | relative energy (kJ/mol) |
| --- | --- | --- |
| 1 | H23-O1-C2-C3 60°; O1-C2-C3-C4 -176°; C2-C3-C4-S5 -73°; C3-C4-S5-C6 -179°; C4-S5-C6-C7 -179°; C3 on C4 axial; S5 on C4 equatorial; C15 on C14 equatorial; hydrogen bond O1-H···O19 2.14 Å; hydrogen bond O20-H···N16 2.19 Å | 0.0 |
| 2 | H23-O1-C2-C3 -178°; O1-C2-C3-C4 -59°; C2-C3-C4-S5 -163°; C3-C4-S5-C6 65°; C4-S5-C6-C7 180°; C3 on C4 equatorial; S5 on C4 axial; C15 on C14 axial; hydrogen bond O20-H···N16 2.13 Å | 3.6 |
| 3 | H23-O1-C2-C3 178°; O1-C2-C3-C4 175°; C2-C3-C4-S5 -71°; C3-C4-S5-C6 -179°; C4-S5-C6-C7 -178°; C3 on C4 axial; S5 on C4 equatorial; C15 on C14 equatorial; hydrogen bond O20-H···N16 2.13 Å | 7.0 |
| 4 | H23-O1-C2-C3 61°; O1-C2-C3-C4 177°; C2-C3-C4-S5 59°; C3-C4-S5-C6 69°; C4-S5-C6-C7 173°; hydrogen bond O20-H···N16 2.14 Å | 22.4 |
| 5 | H23-O1-C2-C3 -61°; O1-C2-C3-C4 -84°; C2-C3-C4-S5 -65°; C3-C4-S5-C6 -61°; C4-S5-C6-C7 178°; C3 on C4 axial; S5 on C4 equatorial; C15 on C14 equatorial; hydrogen bond O1-H···O19 2.16 Å | 31.5 |

OCC[C@@]12CC[C@@H](Sc3nnno3)[C@H]1CCNCS2:

| conformer | shape | relative energy (kJ/mol) |
| --- | --- | --- |
| 1 | H20-O1-C2-C3 -179°; O1-C2-C3-C4 -83°; C2-C3-C4-C5 56°; C6-C7-S8-C9 -71°; C7-S8-C9-N10 -2° | 0.0 |
| 2 | H20-O1-C2-C3 -63°; O1-C2-C3-C4 84°; C2-C3-C4-C5 67°; C6-C7-S8-C9 -71°; C7-S8-C9-N10 -2° | 2.8 |
| 3 | H20-O1-C2-C3 77°; O1-C2-C3-C4 -54°; C2-C3-C4-C5 87°; C6-C7-S8-C9 -68°; C7-S8-C9-N10 175° | 4.2 |
| 4 | H20-O1-C2-C3 -55°; O1-C2-C3-C4 80°; C2-C3-C4-C5 60°; C6-C7-S8-C9 -153°; C7-S8-C9-N10 -178° | 8.7 |
| 5 | H20-O1-C2-C3 176°; O1-C2-C3-C4 164°; C2-C3-C4-C5 54°; C6-C7-S8-C9 55°; C7-S8-C9-N10 1° | 8.9 |

OCC[C@@]12CCC[C@@]1(OC(F)(F)F)OCN[C@@H]1CCO[C@H]12:

| conformer | shape | relative energy (kJ/mol) |
| --- | --- | --- |
| 1 | H22-O1-C2-C3 -61°; O1-C2-C3-C4 67°; C2-C3-C4-C5 59°; C7-C8-O9-C10 49°; C8-O9-C10-F11 158°; hydrogen bond O1-H···O20 1.83 Å | 0.0 |
| 2 | H22-O1-C2-C3 65°; O1-C2-C3-C4 -173°; C2-C3-C4-C5 76°; C7-C8-O9-C10 84°; C8-O9-C10-F11 -45° | 2.2 |
| 3 | H22-O1-C2-C3 -62°; O1-C2-C3-C4 -170°; C2-C3-C4-C5 -149°; C7-C8-O9-C10 48°; C8-O9-C10-F11 40° | 11.2 |
| 4 | H22-O1-C2-C3 -64°; O1-C2-C3-C4 -168°; C2-C3-C4-C5 71°; C7-C8-O9-C10 51°; C8-O9-C10-F11 38° | 14.9 |